## Bond dissociation enthalpy by substituent, calculated (gas phase, 298.15 K, ±0.5 kcal/mol)

| substituent | molecule | product | bond dissociation enthalpy (kcal/mol) |
| --- | --- | --- | --- |
| chloro | C=CCC#CCCl | C=C[CH]C#CCCl + [H] | 78.9 |
| bromo | C=CCC#CCBr | C=C[CH]C#CCBr + [H] | 78.9 |
| tert-butyl | C=CCC#CCC(C)(C)C | C=C[CH]C#CCC(C)(C)C + [H] | 78.3 |
| methylsulfonyl | C=CCC#CCS(C)(=O)=O | C=C[CH]C#CCS(C)(=O)=O + [H] | 79.0 |
| amino | C=CCC#CCN | C=C[CH]C#CCN + [H] | 78.5 |
| trifluoromethyl | C=CCC#CCC(F)(F)F | C=C[CH]C#CCC(F)(F)F + [H] | 79.1 |
| benzyl | C=CCC#CCCc1ccccc1 | C=C[CH]C#CCCc1ccccc1 + [H] | 78.3 |
| vinyl | C=CCC#CCC=C | C=C[CH]C#CCC=C + [H] | 78.8 |
| ethyl | C=CCC#CCCC | C=C[CH]C#CCCC + [H] | 78.4 |
| phenyl | C=CCC#CCc1ccccc1 | C=C[CH]C#CCc1ccccc1 + [H] | 78.5 |
| acetyl | C=CCC#CCC(C)=O | C=C[CH]C#CCC(C)=O + [H] | 78.6 |
| methoxycarbonyl | C=CCC#CCC(=O)OC | C=C[CH]C#CCC(=O)OC + [H] | 78.9 |
| dimethylamino | C=CCC#CCN(C)C | C=C[CH]C#CCN(C)C + [H] | 78.4 |
| carboxy | C=CCC#CCC(=O)O | C=C[CH]C#CCC(=O)O + [H] | 78.9 |
| ethynyl | C#CCC#CCC=C | C#CCC#C[CH]C=C + [H] | 78.8 |
| nitro | C=CCC#CC[N+](=O)[O-] | C=C[CH]C#CC[N+](=O)[O-] + [H] | 79.2 |
| cyano | C=CCC#CCC#N | C=C[CH]C#CCC#N + [H] | 79.1 |
| aminomethyl | C=CCC#CCCN | C=C[CH]C#CCCN + [H] | 78.5 |
| fluoro | C=CCC#CCF | C=C[CH]C#CCF + [H] | 78.7 |
| mercapto | C=CCC#CCS | C=C[CH]C#CCS + [H] | 78.8 |

| substituent | molecule | product | bond dissociation enthalpy (kcal/mol) |
| --- | --- | --- | --- |
| methyl | Cc1cccc(S(=O)(=O)NCC=O)c1 | Cc1[c]c(S(=O)(=O)NCC=O)ccc1 + [H] | 114.1 |
| methoxy | COc1cccc(S(=O)(=O)NCC=O)c1 | COc1[c]c(S(=O)(=O)NCC=O)ccc1 + [H] | 113.5 |
| acetyl | CC(=O)c1cccc(S(=O)(=O)NCC=O)c1 | CC(=O)c1[c]c(S(=O)(=O)NCC=O)ccc1 + [H] | 113.1 |
| bromo | O=CCNS(=O)(=O)c1cccc(Br)c1 | O=CCNS(=O)(=O)c1[c]c(Br)ccc1 + [H] | 115.6 |
| ethyl | CCc1cccc(S(=O)(=O)NCC=O)c1 | CCc1[c]c(S(=O)(=O)NCC=O)ccc1 + [H] | 114.1 |
| vinyl | C=Cc1cccc(S(=O)(=O)NCC=O)c1 | C=Cc1[c]c(S(=O)(=O)NCC=O)ccc1 + [H] | 113.5 |
| hydroxy | O=CCNS(=O)(=O)c1cccc(O)c1 | O=CCNS(=O)(=O)c1[c]c(O)ccc1 + [H] | 114.7 |
| dimethylamino | CN(C)c1cccc(S(=O)(=O)NCC=O)c1 | CN(C)c1[c]c(S(=O)(=O)NCC=O)ccc1 + [H] | 112.9 |
| acetamido | CC(=O)Nc1cccc(S(=O)(=O)NCC=O)c1 | CC(=O)Nc1[c]c(S(=O)(=O)NCC=O)ccc1 + [H] | 114.7 |
| nitro | O=CCNS(=O)(=O)c1cccc([N+](=O)[O-])c1 | O=CCNS(=O)(=O)c1[c]c([N+](=O)[O-])ccc1 + [H] | 116.3 |
| acetoxy | CC(=O)Oc1cccc(S(=O)(=O)NCC=O)c1 | CC(=O)Oc1[c]c(S(=O)(=O)NCC=O)ccc1 + [H] | 114.4 |
| isopropyl | CC(C)c1cccc(S(=O)(=O)NCC=O)c1 | CC(C)c1[c]c(S(=O)(=O)NCC=O)ccc1 + [H] | 113.2 |
| trifluoromethyl | O=CCNS(=O)(=O)c1cccc(C(F)(F)F)c1 | O=CCNS(=O)(=O)c1[c]c(C(F)(F)F)ccc1 + [H] | 115.3 |
| methoxycarbonyl | COC(=O)c1cccc(S(=O)(=O)NCC=O)c1 | COC(=O)c1[c]c(S(=O)(=O)NCC=O)ccc1 + [H] | 114.8 |
| carboxy | O=CCNS(=O)(=O)c1cccc(C(=O)O)c1 | O=CCNS(=O)(=O)c1[c]c(C(=O)O)ccc1 + [H] | 115.3 |
| amino | Nc1cccc(S(=O)(=O)NCC=O)c1 | Nc1[c]c(S(=O)(=O)NCC=O)ccc1 + [H] | 115.1 |
| tert-butyl | CC(C)(C)c1cccc(S(=O)(=O)NCC=O)c1 | CC(C)(C)c1[c]c(S(=O)(=O)NCC=O)ccc1 + [H] | 112.8 |
| formyl | O=CCNS(=O)(=O)c1cccc(C=O)c1 | O=CCNS(=O)(=O)c1[c]c(C=O)ccc1 + [H] | 114.9 |
| mercapto | O=CCNS(=O)(=O)c1cccc(S)c1 | O=CCNS(=O)(=O)c1[c]c(S)ccc1 + [H] | 114.2 |
| chloro | O=CCNS(=O)(=O)c1cccc(Cl)c1 | O=CCNS(=O)(=O)c1[c]c(Cl)ccc1 + [H] | 115.7 |

| substituent | molecule | product | bond dissociation enthalpy (kcal/mol) |
| --- | --- | --- | --- |
| chloro | O=S(=O)(CS)NCCl | O=S(=O)(CS)[N]CCl + [H] | 107.0 |
| carbamoyl | NC(=O)CNS(=O)(=O)CS | NC(=O)C[N]S(=O)(=O)CS + [H] | 102.2 |
| ethyl | CCCNS(=O)(=O)CS | CCC[N]S(=O)(=O)CS + [H] | 101.3 |
| tert-butyl | CC(C)(C)CNS(=O)(=O)CS | CC(C)(C)C[N]S(=O)(=O)CS + [H] | 101.1 |
| vinyl | C=CCNS(=O)(=O)CS | C=CC[N]S(=O)(=O)CS + [H] | 101.9 |
| phenyl | O=S(=O)(CS)NCc1ccccc1 | O=S(=O)(CS)[N]Cc1ccccc1 + [H] | 103.8 |
| ethynyl | C#CCNS(=O)(=O)CS | C#CC[N]S(=O)(=O)CS + [H] | 104.3 |
| carboxy | O=C(O)CNS(=O)(=O)CS | O=C(O)C[N]S(=O)(=O)CS + [H] | 106.1 |
| acetoxy | CC(=O)OCNS(=O)(=O)CS | CC(=O)OC[N]S(=O)(=O)CS + [H] | 106.1 |
| methylthio | CSCNS(=O)(=O)CS | CSC[N]S(=O)(=O)CS + [H] | 102.4 |
| amino | NCNS(=O)(=O)CS | NC[N]S(=O)(=O)CS + [H] | 102.8 |
| methyl | CCNS(=O)(=O)CS | CC[N]S(=O)(=O)CS + [H] | 102.1 |
| mercapto | O=S(=O)(CS)NCS | O=S(=O)(CS)[N]CS + [H] | 102.0 |
| fluoro | O=S(=O)(CS)NCF | O=S(=O)(CS)[N]CF + [H] | 106.3 |
| H | CNS(=O)(=O)CS | C[N]S(=O)(=O)CS + [H] | 101.5 |
| cyclopropyl | O=S(=O)(CS)NCC1CC1 | O=S(=O)(CS)[N]CC1CC1 + [H] | 102.1 |
| methoxy | COCNS(=O)(=O)CS | COC[N]S(=O)(=O)CS + [H] | 104.9 |
| methylsulfonyl | CS(=O)(=O)CNS(=O)(=O)CS | CS(=O)(=O)C[N]S(=O)(=O)CS + [H] | 105.0 |
| acetyl | CC(=O)CNS(=O)(=O)CS | CC(=O)C[N]S(=O)(=O)CS + [H] | 105.8 |
| isopropyl | CC(C)CNS(=O)(=O)CS | CC(C)C[N]S(=O)(=O)CS + [H] | 101.2 |